Heats of reaction (calculated, isolated molecules, 298.15 K, from a machine-learned potential, ±3 kJ/mol)

reaction	type	heat of reaction (kJ/mol)	ΔG (kJ/mol)	log10 K
OCCCc1ccccc1 + hydrogen chloride, Cl → ClCCCc1ccccc1 + water, O	reverse of the exchange of chlorine for hydroxyl	-29.8	-30.7	5.4
O=C(CCl)Nc1cccc(C(=O)CO)c1 + hydrogen chloride, Cl → CC(=O)Nc1cccc(C(=O)CO)c1 + chlorine, ClCl	reverse of the chlorination of a saturated carbon	111.3	106.4	-18.6
Fc1c(-c2ccccc2)coc1Cl + hydrogen chloride, Cl → Fc1cocc1-c1ccccc1 + chlorine, ClCl	reverse of the chlorination of the aromatic ring	105.9	104.3	-18.3
CCOC(=O)C(O)NC(C)=O + methanol, CO → CC(=O)NC(O)C(=O)OCCO + methane, C	reverse of the exchange of groups with methane	-29.4	-15.4	2.7
CCc1cc(CC)cc(NC(=O)CCl)c1 + hydrogen chloride, Cl → CCc1cc(CC)cc(NC(C)=O)c1 + chlorine, ClCl	reverse of the chlorination of a saturated carbon	113.9	108.6	-19.0